**Conformers (computed, isolated molecules, atoms numbered as in the SMILES, hydrogens last, ±0.4 kJ/mol)**

c1cc([SiH2]OC[C@H]2CO2)ccn1:

{"conformer": "1", "shape": "C2-C3-Si4-O5 -100°; C3-Si4-O5-C6 47°; Si4-O5-C6-C7 70°; O5-C6-C7-C8 -145°", "relative_energy_kj_per_mol": 0.0}
{"conformer": "2", "shape": "C2-C3-Si4-O5 -116°; C3-Si4-O5-C6 -110°; Si4-O5-C6-C7 93°; O5-C6-C7-C8 -148°", "relative_energy_kj_per_mol": 2.9}
{"conformer": "3", "shape": "C2-C3-Si4-O5 -65°; C3-Si4-O5-C6 -82°; Si4-O5-C6-C7 61°; O5-C6-C7-C8 -149°", "relative_energy_kj_per_mol": 3.1}
{"conformer": "4", "shape": "C2-C3-Si4-O5 154°; C3-Si4-O5-C6 -56°; Si4-O5-C6-C7 145°; O5-C6-C7-C8 -150°", "relative_energy_kj_per_mol": 3.4}
{"conformer": "5", "shape": "C2-C3-Si4-O5 -43°; C3-Si4-O5-C6 -71°; Si4-O5-C6-C7 -104°; O5-C6-C7-C8 -23°", "relative_energy_kj_per_mol": 6.1}

C=C[C@H](O/C=C/P(C)C)[S@](C)=O:

{"conformer": "1", "shape": "C1-C2-C3-O4 -4°; C2-C3-O4-C5 157°; C3-O4-C5-C6 5°; C5-C6-P7-C8 129°; C2-C3-S10-C11 57°", "relative_energy_kj_per_mol": 0.0}
{"conformer": "2", "shape": "C1-C2-C3-O4 -4°; C2-C3-O4-C5 162°; C3-O4-C5-C6 171°; C5-C6-P7-C8 129°; C2-C3-S10-C11 59°", "relative_energy_kj_per_mol": 2.7}
{"conformer": "3", "shape": "C1-C2-C3-O4 -4°; C2-C3-O4-C5 157°; C3-O4-C5-C6 171°; C5-C6-P7-C8 131°; C2-C3-S10-C11 59°", "relative_energy_kj_per_mol": 2.7}
{"conformer": "4", "shape": "C1-C2-C3-O4 17°; C2-C3-O4-C5 146°; C3-O4-C5-C6 16°; C5-C6-P7-C8 130°; C2-C3-S10-C11 -56°", "relative_energy_kj_per_mol": 11.0}
{"conformer": "5", "shape": "C1-C2-C3-O4 -117°; C2-C3-O4-C5 -54°; C3-O4-C5-C6 176°; C5-C6-P7-C8 133°; C2-C3-S10-C11 172°", "relative_energy_kj_per_mol": 12.9}

C=C[C@H](O/C=C/P(C)C)[S@@](C)=O:

{"conformer": "1", "shape": "C1-C2-C3-O4 2°; C2-C3-O4-C5 160°; C3-O4-C5-C6 175°; C5-C6-P7-C8 125°; C2-C3-S10-C11 75°", "relative_energy_kj_per_mol": 0.0}
{"conformer": "2", "shape": "C1-C2-C3-O4 1°; C2-C3-O4-C5 86°; C3-O4-C5-C6 -8°; C5-C6-P7-C8 -132°; C2-C3-S10-C11 -170°", "relative_energy_kj_per_mol": 0.8}
{"conformer": "3", "shape": "C1-C2-C3-O4 -157°; C2-C3-O4-C5 78°; C3-O4-C5-C6 -3°; C5-C6-P7-C8 -130°; C2-C3-S10-C11 -176°", "relative_energy_kj_per_mol": 2.7}
{"conformer": "4", "shape": "C1-C2-C3-O4 -126°; C2-C3-O4-C5 70°; C3-O4-C5-C6 -178°; C5-C6-P7-C8 -130°; C2-C3-S10-C11 -72°", "relative_energy_kj_per_mol": 11.1}